## Computed conformers (gas phase, atoms numbered as in the SMILES, hydrogens last, machine-learned potential, ±0.4 kJ/mol)

### CC(=O)O[C@@H](Cc1ccc(N)cc1)OC(F)(F)F

{"conformer": "1", "shape": "C1-C2-O4-C5 -179°; C2-O4-C5-C6 124°; O4-C5-C6-C7 -62°; C5-C6-C7-C8 -84°; C9-C10-N11-H27 27°", "delta_e_kj_per_mol": 0.00}
{"conformer": "2", "shape": "C1-C2-O4-C5 179°; C2-O4-C5-C6 124°; O4-C5-C6-C7 -63°; C5-C6-C7-C8 97°; C9-C10-N11-H27 -156°", "delta_e_kj_per_mol": 0.14}
{"conformer": "3", "shape": "C1-C2-O4-C5 176°; C2-O4-C5-C6 90°; O4-C5-C6-C7 -174°; C5-C6-C7-C8 83°; C9-C10-N11-H27 156°", "delta_e_kj_per_mol": 1.75}
{"conformer": "4", "shape": "C1-C2-O4-C5 178°; C2-O4-C5-C6 92°; O4-C5-C6-C7 -176°; C5-C6-C7-C8 83°; C9-C10-N11-H27 156°", "delta_e_kj_per_mol": 1.96}
{"conformer": "5", "shape": "C1-C2-O4-C5 -180°; C2-O4-C5-C6 80°; O4-C5-C6-C7 47°; C5-C6-C7-C8 -98°; C9-C10-N11-H27 -27°", "delta_e_kj_per_mol": 6.08}

### CC(=O)O[C@@H](Cc1ccccc1)[C@@H]1CO1

{"conformer": "1", "shape": "C1-C2-O4-C5 179°; C2-O4-C5-C6 84°; O4-C5-C6-C7 -173°; C5-C6-C7-C8 -103°; O4-C5-C13-C14 149°", "delta_e_kj_per_mol": 0.00}
{"conformer": "2", "shape": "C1-C2-O4-C5 -178°; C2-O4-C5-C6 83°; O4-C5-C6-C7 -176°; C5-C6-C7-C8 -97°; O4-C5-C13-C14 13°", "delta_e_kj_per_mol": 2.52}
{"conformer": "3", "shape": "C1-C2-O4-C5 -176°; C2-O4-C5-C6 144°; O4-C5-C6-C7 -63°; C5-C6-C7-C8 95°; O4-C5-C13-C14 15°", "delta_e_kj_per_mol": 4.95}
{"conformer": "4", "shape": "C1-C2-O4-C5 179°; C2-O4-C5-C6 80°; O4-C5-C6-C7 59°; C5-C6-C7-C8 -86°; O4-C5-C13-C14 149°", "delta_e_kj_per_mol": 5.33}
{"conformer": "5", "shape": "C1-C2-O4-C5 -176°; C2-O4-C5-C6 107°; O4-C5-C6-C7 -59°; C5-C6-C7-C8 95°; O4-C5-C13-C14 148°", "delta_e_kj_per_mol": 5.83}